**Tautomeric equilibria, calculated (gas phase, 298.15 K, machine-learned potential, ±2 kJ/mol)**

| tautomer A | tautomer B | ΔH (A to B) (kJ/mol) | ΔG (A to B) (kJ/mol) | B at equilibrium (%) |
| --- | --- | --- | --- | --- |
| OCc1ccc2nc(Cl)[nH]c2c1 | OCc1ccc2[nH]c(Cl)nc2c1 | 0.0 | 0.2 | 48 |